**Calculated reaction thermochemistry (isolated molecules, 298.15 K, ±0.5 kcal/mol)**

| reaction | type | reaction enthalpy (kcal/mol) |
| --- | --- | --- |
| C=CN + CC1CO1 ⇌ NC=CC1CO1 + C | reverse of the exchange of groups with methane | -5.5 |
| NCC(O)C1CO1 ⇌ NC=CC1CO1 + O | reverse of the addition of water to the C=C bond | 6.5 |
| NC(Cl)CC1CO1 ⇌ NC=CC1CO1 + Cl | reverse of the addition of hydrogen chloride to the C=C bond | 14.6 |
| NC=CC1(Cl)CO1 + Cl ⇌ NC=CC1CO1 + ClCl | reverse of the chlorination of a saturated carbon | 31.3 |
| NC(Br)C(Br)C1CO1 ⇌ NC=CC1CO1 + BrBr | reverse of the addition of bromine to the C=C bond | 27.1 |
| NC(Br)CC1CO1 ⇌ NC=CC1CO1 + Br | reverse of the addition of hydrogen bromide to the C=C bond | 16.8 |
| NCC(Br)C1CO1 ⇌ NC=CC1CO1 + Br | reverse of the addition of hydrogen bromide to the C=C bond | 11.3 |
| NC=CC(O)CO ⇌ NC=CC1CO1 + O | reverse of the opening of the epoxide with water | 21.4 |
| NC(O)CCC(=O)O ⇌ NC=CCC(=O)O + O | reverse of the addition of water to the C=C bond | 11.8 |
| COC(=O)CC=CN + O ⇌ NC=CCC(=O)O + CO | reverse of the esterification with methanol | 5.1 |
| NCCCC(=O)O ⇌ NC=CCC(=O)O + [H][H] | reverse of the hydrogenation of the C=C bond | 23.1 |
| NC1CC=CCC1CC(=O)O ⇌ NC=CCC(=O)O + C=CC=C | reverse of the Diels-Alder reaction with 1,3-butadiene | 36.0 |
| NC=CC(Cl)C(=O)O + Cl ⇌ NC=CCC(=O)O + ClCl | reverse of the chlorination of a saturated carbon | 25.1 |
| NCC(O)CC(=O)O ⇌ NC=CCC(=O)O + O | reverse of the addition of water to the C=C bond | 7.6 |
| NCC(Cl)CF ⇌ NC=CCF + Cl | reverse of the addition of hydrogen chloride to the C=C bond | 10.5 |
| NCCCF ⇌ NC=CCF + [H][H] | reverse of the hydrogenation of the C=C bond | 23.9 |
| NCC(O)CF ⇌ NC=CCF + O | reverse of the addition of water to the C=C bond | 7.0 |
| NC(Br)C(Br)CF ⇌ NC=CCF + BrBr | reverse of the addition of bromine to the C=C bond | 28.0 |
| NC(Cl)CCF ⇌ NC=CCF + Cl | reverse of the addition of hydrogen chloride to the C=C bond | 15.8 |
| NC(Br)CCF ⇌ NC=CCF + Br | reverse of the addition of hydrogen bromide to the C=C bond | 17.7 |
| NCC(Br)CF ⇌ NC=CCF + Br | reverse of the addition of hydrogen bromide to the C=C bond | 12.5 |
| NC=CC(N)Cl + Cl ⇌ NC=CCN + ClCl | reverse of the chlorination of a saturated carbon | 34.6 |
| NCC(Cl)CN ⇌ NC=CCN + Cl | reverse of the addition of hydrogen chloride to the C=C bond | 11.0 |
| NCC(O)CN ⇌ NC=CCN + O | reverse of the addition of water to the C=C bond | 7.6 |
| NCCC(N)O ⇌ NC=CCN + O | reverse of the addition of water to the C=C bond | 13.0 |
| C=CN + CCN ⇌ NC=CCN + C | reverse of the exchange of groups with methane | -5.5 |
| NCC1CC=CCC1N ⇌ NC=CCN + C=CC=C | reverse of the Diels-Alder reaction with 1,3-butadiene | 34.9 |
| NCC(Br)CN ⇌ NC=CCN + Br | reverse of the addition of hydrogen bromide to the C=C bond | 12.9 |
| NCC(Br)C(N)Br ⇌ NC=CCN + BrBr | reverse of the addition of bromine to the C=C bond | 29.5 |
| NC(Br)C(N)Br ⇌ NC=CN + BrBr | reverse of the addition of bromine to the C=C bond | 32.5 |
| NC1CC=CCC1N ⇌ NC=CN + C=CC=C | reverse of the Diels-Alder reaction with 1,3-butadiene | 35.2 |
| NCC(N)O ⇌ NC=CN + O | reverse of the addition of water to the C=C bond | 10.9 |
| NCC(N)Br ⇌ NC=CN + Br | reverse of the addition of hydrogen bromide to the C=C bond | 17.3 |
| NCCN ⇌ NC=CN + [H][H] | reverse of the hydrogenation of the C=C bond | 21.4 |
| NCC(N)Cl ⇌ NC=CN + Cl | reverse of the addition of hydrogen chloride to the C=C bond | 14.9 |
| NCC(O)Cl ⇌ NC=CO + Cl | reverse of the addition of hydrogen chloride to the C=C bond | 15.2 |
| NCCO ⇌ NC=CO + [H][H] | reverse of the hydrogenation of the C=C bond | 23.3 |
| NC(O)CO ⇌ NC=CO + O | reverse of the addition of water to the C=C bond | 10.2 |
| NC(Cl)CO ⇌ NC=CO + Cl | reverse of the addition of hydrogen chloride to the C=C bond | 15.0 |
| NCC(O)Br ⇌ NC=CO + Br | reverse of the addition of hydrogen bromide to the C=C bond | 16.8 |
| NCC(O)O ⇌ NC=CO + O | reverse of the addition of water to the C=C bond | 14.8 |
| NC(Br)CO ⇌ NC=CO + Br | reverse of the addition of hydrogen bromide to the C=C bond | 16.4 |
| NC1CC=CCC1O ⇌ NC=CO + C=CC=C | reverse of the Diels-Alder reaction with 1,3-butadiene | 38.3 |
| NC1CC=CCC1OC(F)(F)F ⇌ NC=COC(F)(F)F + C=CC=C | reverse of the Diels-Alder reaction with 1,3-butadiene | 39.4 |
| NC(Cl)COC(F)(F)F ⇌ NC=COC(F)(F)F + Cl | reverse of the addition of hydrogen chloride to the C=C bond | 14.3 |
| NCC(O)OC(F)(F)F ⇌ NC=COC(F)(F)F + O | reverse of the addition of water to the C=C bond | 13.1 |
| NC(O)COC(F)(F)F ⇌ NC=COC(F)(F)F + O | reverse of the addition of water to the C=C bond | 12.4 |
| NC(Br)C(Br)OC(F)(F)F ⇌ NC=COC(F)(F)F + BrBr | reverse of the addition of bromine to the C=C bond | 24.9 |
| NCCOC(F)(F)F ⇌ NC=COC(F)(F)F + [H][H] | reverse of the hydrogenation of the C=C bond | 25.3 |
| NC(Br)COC(F)(F)F ⇌ NC=COC(F)(F)F + Br | reverse of the addition of hydrogen bromide to the C=C bond | 16.2 |
| NCC(Br)OC(F)(F)F ⇌ NC=COC(F)(F)F + Br | reverse of the addition of hydrogen bromide to the C=C bond | 11.6 |
| NC(Cl)C=CBr + Cl ⇌ NCC=CBr + ClCl | reverse of the chlorination of a saturated carbon | 34.2 |
| NCC(O)CBr ⇌ NCC=CBr + O | reverse of the addition of water to the C=C bond | 15.3 |
| C=CBr + CCN ⇌ NCC=CBr + C | reverse of the exchange of groups with methane | -4.8 |
| NCC(Cl)CBr ⇌ NCC=CBr + Cl | reverse of the addition of hydrogen chloride to the C=C bond | 18.7 |
| NCCC(Br)Br ⇌ NCC=CBr + Br | reverse of the addition of hydrogen bromide to the C=C bond | 16.1 |
| NCCC(O)Br ⇌ NCC=CBr + O | reverse of the addition of water to the C=C bond | 15.9 |
| NCC1CC=CCC1Br ⇌ NCC=CBr + C=CC=C | reverse of the Diels-Alder reaction with 1,3-butadiene | 43.9 |
| NCC(Br)C(Br)Br ⇌ NCC=CBr + BrBr | reverse of the addition of bromine to the C=C bond | 26.3 |